Conformers, calculated (gas phase, atoms numbered as in the SMILES, hydrogens last, ±0.1 kcal/mol)

c1ccc([C@@H]2CC[C@@H](c3ccccc3)CC2)cc1:

| conformer | shape | ΔE (kcal/mol) |
| --- | --- | --- |
| 1 | C3-C4-C5-C6 -118°; C7-C8-C9-C10 62°; C4 on C5 equatorial; C9 on C8 equatorial | 0.00 |
| 2 | C3-C4-C5-C6 57°; C7-C8-C9-C10 55° | 7.72 |

C=C(C)C[P@H]C#N:

| conformer | shape | ΔE (kcal/mol) |
| --- | --- | --- |
| 1 | C1-C2-C4-P5 -99°; C2-C4-P5-C6 54° | 0.00 |
| 2 | C1-C2-C4-P5 101°; C2-C4-P5-C6 -79° | 0.05 |
| 3 | C1-C2-C4-P5 -100°; C2-C4-P5-C6 174° | 0.12 |
| 4 | C1-C2-C4-P5 107°; C2-C4-P5-C6 73° | 0.42 |
| 5 | C1-C2-C4-P5 -111°; C2-C4-P5-C6 -87° | 0.77 |

15
C=C(C)C[P@H]C#N conformer 1, 0.00 kcal/mol
C 0.32 -0.81 -1.45
C -0.42 -0.24 -0.50
C -1.43 -1.01 0.30
C -0.25 1.21 -0.16
P 0.78 1.60 1.33
C 2.26 0.70 0.87
N 3.26 0.22 0.55
H 0.23 -1.86 -1.68
H 1.05 -0.24 -2.02
H -2.43 -0.59 0.14
H -1.22 -0.95 1.37
H -1.44 -2.05 0.01
H -1.22 1.68 0.04
H 0.20 1.76 -0.98
H 0.31 0.58 2.19

15
C=C(C)C[P@H]C#N conformer 2, 0.05 kcal/mol
C 1.58 -0.06 -0.69
C 0.66 -0.34 0.24
C 0.49 -1.70 0.84
C -0.30 0.72 0.70
P -1.94 0.51 -0.14
C -1.51 1.25 -1.71
N -1.23 1.66 -2.76
H 1.68 0.92 -1.11
H 2.26 -0.83 -1.04
H 1.16 -2.42 0.39
H -0.54 -2.06 0.71
H 0.68 -1.67 1.92
H -0.51 0.62 1.77
H 0.09 1.72 0.52
H -2.57 1.67 0.35

15
C=C(C)C[P@H]C#N conformer 3, 0.12 kcal/mol
C -0.89 -1.07 -1.42
C -0.36 0.01 -0.84
C -0.87 1.40 -1.10
C 0.77 -0.11 0.14
P 0.07 0.01 1.86
C 1.57 -0.34 2.78
N 2.54 -0.49 3.39
H -0.50 -2.06 -1.22
H -1.71 -0.99 -2.12
H -1.73 1.39 -1.76
H -0.09 2.01 -1.56
H -1.16 1.89 -0.17
H 1.47 0.71 0.04
H 1.31 -1.05 0.02
H -0.42 -1.31 1.95

15
C=C(C)C[P@H]C#N conformer 4, 0.42 kcal/mol
C 2.02 -0.45 -0.05
C 0.80 0.08 -0.14
C 0.36 1.24 0.70
C -0.19 -0.48 -1.12
P -1.60 -1.47 -0.42
C -2.57 -0.17 0.33
N -3.28 0.65 0.73
H 2.32 -1.28 -0.67
H 2.74 -0.06 0.65
H 1.19 1.62 1.29
H -0.45 0.97 1.37
H -0.01 2.06 0.07
H -0.66 0.31 -1.72
H 0.30 -1.16 -1.82
H -0.99 -1.86 0.79